Geometry (calculated, gas phase, Å, at the energy minimum)

CC(C)(C)[C@H]1C=C[C@H](c2ccc(C#N)cc2)C=C1, C17H19N

37
CC(C)(C)[C@H]1C=C[C@H](c2ccc(C#N)cc2)C=C1 C17H19N
H 3.1189 2.1250 -1.4813
H 1.4230 -1.2336 -3.5887
H -0.0051 1.9446 1.3723
H -1.0910 -2.1361 4.2720
H 1.3166 1.7635 -3.8709
H -3.6311 0.9677 1.3821
C -2.9216 -1.0436 4.0104
H 3.0161 -1.4149 -2.8424
H 0.4030 -1.9025 -1.7561
C 1.5069 -0.1558 -0.9598
C -1.7979 -0.1161 1.6295
C -3.6398 -0.1685 3.1970
H 2.7853 -0.2978 -4.1882
C 0.2953 -1.0237 -1.1334
C -1.1687 0.3762 0.3399
C 2.0092 0.4390 -2.3137
C 1.2656 0.9041 0.0743
H -1.8977 1.0423 -0.1361
C -1.6399 -1.4573 3.6355
H -1.7178 -1.4588 -0.7612
C 3.2952 1.2310 -2.0777
H -0.0975 -1.3096 2.1567
N -3.9607 -1.9088 6.2223
C -1.0887 -0.9932 2.4531
H 2.1155 1.5030 0.3757
C 0.9540 1.3551 -2.9267
C -0.8924 -0.7808 -0.5788
H 3.7142 1.5504 -3.0324
C 0.0824 1.1550 0.6352
H 0.7236 2.1880 -2.2621
C -3.0735 0.2885 2.0134
C -3.4976 -1.5216 5.2338
H 0.0294 0.8121 -3.1238
H 4.0449 0.6210 -1.5698
C 2.3219 -0.6985 -3.2861
H 2.3298 -0.7916 -0.6070
H -4.6298 0.1465 3.4930

Rotational constants (GHz): 1.517, 0.162, 0.160

CC(C)[C@H]1C=C[C@@H](C(=O)O)C=C1, C10H14O2

26
CC(C)[C@H]1C=C[C@@H](C(=O)O)C=C1 C10H14O2
H 0.4040 -1.2042 1.4710
C 0.1723 1.0579 -0.9256
H 3.8019 -0.6238 -0.0652
H -2.6846 -1.5552 -0.3972
C -2.4674 0.6773 1.3365
C 1.6658 -0.8827 -0.2745
O -2.3161 -0.1853 2.1584
O -2.9499 1.9014 1.6435
C -1.0006 1.4929 -0.4674
H -3.0984 1.9016 2.5973
H 2.1392 -1.1933 1.8091
H -1.1684 2.5498 -0.3077
H 0.9448 1.7857 -1.1420
C 1.3524 -0.7365 1.2090
H 0.8539 -0.4812 -2.2022
C -1.8750 -0.8494 -0.5286
H -0.5723 -2.3081 -1.2522
H 3.2028 -0.2693 -1.6869
C -0.7002 -1.2617 -0.9988
H 2.9347 0.8741 -0.3671
C 2.9752 -0.1854 -0.6236
C -2.1471 0.5716 -0.1430
H 1.2900 0.3173 1.4849
H 1.7809 -1.9481 -0.4986
C 0.5017 -0.3839 -1.1678
H -3.0395 0.9387 -0.6614

Rotational constants (GHz): 1.709, 0.596, 0.582

CC(C)[C@H]1C=C[C@H](C(F)F)C=C1, C10H14F2

26
CC(C)[C@H]1C=C[C@H](C(F)F)C=C1 C10H14F2
F 3.7838 -2.0112 -0.1754
H -2.4839 3.1087 0.5138
C -1.6584 1.1454 0.1458
C 0.1248 -1.9205 -0.4006
H -0.9074 0.1102 1.8456
C 1.5309 -1.4231 -0.5606
H -2.6442 0.6801 0.2469
C -1.6883 2.4705 0.8974
C 2.5042 -2.4202 0.0380
H -0.0945 -2.9005 -0.8039
H 1.0084 1.5831 1.0876
H 1.7898 -1.3845 -1.6253
C -0.6526 0.1528 0.7790
C 0.7678 0.6172 0.6605
H -2.1515 2.0060 -1.7743
C -1.3850 1.3672 -1.3360
C -0.8326 -1.2196 0.2059
H -0.4190 1.8532 -1.4797
H -0.7500 3.0134 0.7784
C 1.7371 -0.0724 0.0589
H 2.7378 0.3366 0.0079
F 2.3737 -3.6273 -0.5754
H -1.8606 2.3199 1.9636
H 2.3684 -2.5669 1.1092
H -1.3706 0.4258 -1.8842
H -1.8282 -1.6437 0.2774

Rotational constants (GHz): 2.273, 0.460, 0.426